Distorted molecules, calculated positions (Å) and forces (kJ/mol/Å, ±0.9). Atoms in the order of the SMILES, hydrogens last

# CC(C)/C=C\C=C/S

Energy above the relaxed shape: 367.3 kJ/mol

| atom | x (Å) | y (Å) | z (Å) | Fx (kJ/mol/Å) | Fy (kJ/mol/Å) | Fz (kJ/mol/Å) |
| --- | --- | --- | --- | --- | --- | --- |
| C1 | 2.006 | -1.518 | -0.054 | -492.8 | -133.1 | -642.4 |
| C2 | 0.874 | -0.805 | 0.571 | -205.8 | -331.1 | 183.3 |
| C3 | 0.534 | -1.547 | 2.038 | -213.3 | 116.7 | -210.9 |
| C4 | -0.343 | -0.832 | -0.334 | -59.2 | -109.8 | -31.4 |
| C5 | -0.976 | 0.270 | -0.844 | 33.8 | -200.3 | 138.4 |
| C6 | -0.608 | 1.555 | -0.419 | -410.6 | 598.9 | -320.6 |
| C7 | -1.398 | 2.844 | -0.940 | -223.0 | -1664.0 | -83.0 |
| S8 | -2.599 | 2.603 | -2.111 | -75.0 | 192.1 | -29.8 |
| H9 | 1.541 | -2.526 | -0.435 | 107.7 | 120.3 | 95.9 |
| H10 | 2.204 | -1.079 | -1.101 | 23.3 | -17.5 | 160.8 |
| H11 | 2.819 | -1.696 | 0.448 | 427.5 | -68.4 | 283.9 |
| H12 | 1.168 | 0.128 | 0.850 | 43.8 | 274.6 | 50.2 |
| H13 | -0.340 | -0.984 | 2.540 | 163.0 | -63.5 | -51.3 |
| H14 | 1.451 | -1.551 | 2.586 | 30.7 | -2.0 | 63.3 |
| H15 | 0.137 | -2.572 | 1.874 | 55.5 | 52.4 | -2.8 |
| H16 | -0.807 | -1.866 | -0.607 | 112.9 | 173.8 | 55.5 |
| H17 | -1.894 | 0.021 | -1.374 | 17.4 | 70.6 | -17.6 |
| H18 | 0.275 | 1.892 | 0.039 | 92.2 | -34.1 | 80.4 |
| H19 | -0.971 | 3.576 | -0.731 | 578.8 | 1155.7 | 292.7 |
| H20 | -2.869 | 3.970 | -2.197 | -7.0 | -131.1 | -14.9 |

Bond to hydrogen, length, relaxed length, force on H away from its neighbour:
C1–H9 1.174 1.092 -177.1
C1–H10 1.152 1.089 -148.8
C1–H11 0.972 1.091 516.8
C2–H12 1.017 1.091 278.3
C3–H13 1.154 1.089 -176.7
C3–H14 1.068 1.091 58.8
C3–H15 1.111 1.091 -67.7
C4–H16 1.166 1.086 -212.1
C5–H17 1.089 1.085 -22.2
C6–H18 1.050 1.081 101.6
C7–H19 0.873 1.079 1322.5
S8–H20 1.396 1.334 -126.1

# C=C[C@@H](Br)CNC(C)=O

Energy above the relaxed shape: 72.6 kJ/mol

| atom | x (Å) | y (Å) | z (Å) | Fx (kJ/mol/Å) | Fy (kJ/mol/Å) | Fz (kJ/mol/Å) |
| --- | --- | --- | --- | --- | --- | --- |
| C1 | -1.729 | 2.944 | 0.372 | -52.6 | 0.6 | 39.3 |
| C2 | -1.141 | 2.260 | -0.616 | -81.1 | 12.3 | 271.8 |
| C3 | -0.835 | 0.844 | -0.484 | 209.9 | -46.1 | -307.5 |
| Br4 | -1.766 | -0.055 | -2.033 | 17.3 | -4.8 | 21.8 |
| C5 | 0.714 | 0.531 | -0.659 | -132.0 | -114.4 | 482.8 |
| N6 | 1.083 | -0.889 | -0.469 | -78.9 | 264.7 | -49.9 |
| C7 | 0.920 | -1.445 | 0.751 | 56.0 | -330.3 | -106.8 |
| C8 | 1.106 | -2.957 | 0.725 | 3.5 | -4.5 | 92.3 |
| O9 | 0.723 | -0.902 | 1.788 | -52.1 | 199.3 | 152.5 |
| H10 | -2.123 | 2.422 | 1.239 | 17.3 | 0.9 | -3.2 |
| H11 | -1.916 | 4.021 | 0.374 | 21.2 | -40.9 | -33.1 |
| H12 | -0.805 | 2.791 | -1.420 | 91.6 | 92.2 | -214.8 |
| H13 | -1.206 | 0.331 | 0.328 | -81.5 | -65.7 | 185.0 |
| H14 | 1.077 | 0.875 | -1.541 | 104.4 | 105.5 | -242.9 |
| H15 | 1.202 | 0.989 | 0.251 | -44.6 | 19.9 | -115.1 |
| H16 | 0.959 | -1.408 | -1.296 | -5.9 | -109.8 | -46.9 |
| H17 | 1.797 | -3.278 | 1.494 | 23.1 | 39.1 | 34.4 |
| H18 | 1.548 | -3.287 | -0.172 | 14.2 | -48.0 | -125.4 |
| H19 | 0.209 | -3.520 | 0.972 | -29.8 | 29.9 | -34.3 |

Bond to hydrogen, length, relaxed length, force on H away from its neighbour:
C1–H10 1.086 1.081 -9.3
C1–H11 1.093 1.081 -44.0
C2–H12 1.020 1.084 247.4
C3–H13 1.030 1.086 208.0
C5–H14 1.014 1.089 284.5
C5–H15 1.130 1.091 -103.9
N6–H16 0.984 1.004 98.1
C8–H17 1.083 1.085 27.6
C8–H18 1.053 1.088 127.8
C8–H19 1.087 1.089 1.3

# C=C[C@@H](CO)OC/C=C/Br

Energy above the relaxed shape: 489.6 kJ/mol

| atom | x (Å) | y (Å) | z (Å) | Fx (kJ/mol/Å) | Fy (kJ/mol/Å) | Fz (kJ/mol/Å) |
| --- | --- | --- | --- | --- | --- | --- |
| C1 | 0.052 | -1.190 | 2.083 | -502.2 | 102.1 | 163.0 |
| C2 | 0.972 | -0.597 | 1.429 | -261.5 | 457.6 | -544.1 |
| C3 | 0.454 | 0.542 | 0.244 | 83.0 | 137.8 | 571.3 |
| C4 | 1.009 | 1.881 | 0.644 | 740.3 | -405.2 | 183.6 |
| O5 | 0.994 | 2.947 | -0.067 | -230.1 | 335.7 | -606.1 |
| O6 | 1.010 | 0.349 | -0.975 | -226.8 | -335.8 | -156.2 |
| C7 | 0.300 | -0.840 | -1.480 | -144.2 | 485.4 | -576.5 |
| C8 | -1.193 | -0.586 | -1.706 | -2.5 | 46.0 | 78.3 |
| C9 | -2.137 | -1.332 | -1.133 | -35.8 | -263.5 | 192.2 |
| Br10 | -4.064 | -1.001 | -1.224 | 125.1 | -9.8 | -15.9 |
| H11 | 0.429 | -1.738 | 2.857 | 15.1 | -211.1 | 198.1 |
| H12 | -1.152 | -0.845 | 2.162 | 346.0 | -99.7 | -56.7 |
| H13 | 1.954 | -0.808 | 1.317 | 289.5 | -68.7 | 25.7 |
| H14 | -0.623 | 0.752 | 0.566 | 29.0 | -123.5 | -190.7 |
| H15 | 0.995 | 2.126 | 1.640 | -103.6 | 32.2 | 238.1 |
| H16 | 2.380 | 1.695 | 0.607 | -266.2 | -69.1 | 57.5 |
| H17 | 1.042 | 2.650 | -1.043 | -3.3 | 94.4 | 215.4 |
| H18 | 0.328 | -1.738 | -1.115 | 125.9 | -446.5 | 363.0 |
| H19 | 0.610 | -1.037 | -2.533 | 56.5 | 60.6 | 60.5 |
| H20 | -1.469 | 0.294 | -2.277 | -2.0 | -8.8 | -0.6 |
| H21 | -1.943 | -2.336 | -0.426 | -32.4 | 289.6 | -199.9 |

Bond to hydrogen, length, relaxed length, force on H away from its neighbour:
C1–H11 1.021 1.081 269.2
C1–H12 1.255 1.082 -362.9
C2–H13 1.011 1.084 292.8
C3–H14 1.144 1.095 -103.7
C4–H15 1.026 1.088 240.3
C4–H16 1.384 1.094 -255.9
O5–H17 1.021 0.961 -233.4
C7–H18 0.970 1.092 553.7
C7–H19 1.115 1.090 -52.1
C8–H20 1.085 1.083 -6.3
C9–H21 1.243 1.079 -352.6

# NN[C@@H](C(=O)O)C1CC1

Energy above the relaxed shape: 665.7 kJ/mol

| atom | x (Å) | y (Å) | z (Å) | Fx (kJ/mol/Å) | Fy (kJ/mol/Å) | Fz (kJ/mol/Å) |
| --- | --- | --- | --- | --- | --- | --- |
| N1 | 1.772 | 2.040 | -0.592 | 51.9 | -757.1 | 113.0 |
| N2 | 0.761 | 1.479 | 0.401 | -73.2 | 236.6 | -593.3 |
| C3 | 0.303 | 0.364 | -0.220 | -277.3 | -570.8 | 78.2 |
| C4 | 1.285 | -0.917 | -0.458 | 435.4 | 867.7 | 709.4 |
| O5 | 2.373 | -0.853 | 0.172 | -178.0 | -83.8 | -54.8 |
| O6 | 1.101 | -1.670 | -1.366 | -821.4 | 29.0 | -536.8 |
| C7 | -0.723 | -0.311 | 0.731 | -543.8 | -64.3 | -200.0 |
| C8 | -2.303 | 0.164 | 0.789 | 1701.2 | -210.4 | -2297.0 |
| C9 | -1.903 | -1.297 | 0.040 | 168.0 | 513.0 | 202.9 |
| H10 | 1.768 | 2.873 | -0.261 | 50.9 | 720.1 | 192.7 |
| H11 | 2.613 | 1.571 | -0.160 | -38.4 | 76.9 | -128.8 |
| H12 | 1.048 | 1.269 | 1.261 | 221.8 | -68.1 | 400.4 |
| H13 | -0.180 | 0.437 | -1.178 | -20.5 | 93.5 | -37.2 |
| H14 | 1.728 | -2.244 | -1.405 | 623.7 | -576.0 | -59.5 |
| H15 | -0.493 | -0.647 | 1.683 | 125.9 | -64.8 | 143.5 |
| H16 | -2.826 | 0.239 | 1.407 | -1315.5 | 183.8 | 1610.9 |
| H17 | -2.325 | 0.902 | -0.279 | -68.0 | -155.7 | 369.1 |
| H18 | -2.285 | -2.077 | 0.596 | -18.0 | -175.7 | 83.6 |
| H19 | -1.883 | -1.335 | -1.036 | -24.9 | 6.2 | 3.6 |

Bond to hydrogen, length, relaxed length, force on H away from its neighbour:
N1–H10 0.896 1.009 740.1
N1–H11 1.055 1.015 -117.5
N2–H12 0.931 1.015 453.8
C3–H13 1.075 1.091 48.7
O6–H14 0.851 0.966 850.8
C7–H15 1.035 1.083 180.9
C8–H16 0.813 1.079 2087.6
C8–H17 1.298 1.078 -391.0
C9–H18 1.031 1.079 184.6
C9–H19 1.077 1.080 -4.3

# CC(=O)O[C@@H](CC=O)c1ccncc1

Energy above the relaxed shape: 54.7 kJ/mol

| atom | x (Å) | y (Å) | z (Å) | Fx (kJ/mol/Å) | Fy (kJ/mol/Å) | Fz (kJ/mol/Å) |
| --- | --- | --- | --- | --- | --- | --- |
| C1 | 0.090 | -2.645 | -2.724 | -128.9 | 40.3 | 123.5 |
| C2 | 0.171 | -2.301 | -1.231 | -22.1 | 91.1 | -248.1 |
| O3 | 0.341 | -3.072 | -0.360 | 29.3 | -156.8 | 175.4 |
| O4 | 0.056 | -0.975 | -1.050 | 22.3 | 34.0 | 35.1 |
| C5 | 0.129 | -0.528 | 0.334 | -134.0 | 32.1 | -38.4 |
| C6 | 1.552 | -0.446 | 0.803 | 54.1 | -266.0 | -63.5 |
| C7 | 1.703 | -0.313 | 2.276 | -65.4 | -19.1 | 27.8 |
| O8 | 0.761 | -0.353 | 3.042 | 62.2 | 8.4 | -14.0 |
| C9 | -0.566 | 0.805 | 0.352 | 25.1 | 189.5 | -117.7 |
| C10 | -0.324 | 1.774 | -0.710 | -12.0 | -214.7 | 212.7 |
| C11 | -0.884 | 3.009 | -0.579 | -51.0 | 55.7 | -86.0 |
| N12 | -1.686 | 3.393 | 0.396 | -72.5 | -42.6 | 255.1 |
| C13 | -1.900 | 2.518 | 1.449 | 192.7 | -50.5 | -374.0 |
| C14 | -1.376 | 1.216 | 1.421 | 67.5 | 148.3 | -184.3 |
| H15 | 0.117 | -3.705 | -2.854 | 22.9 | -51.4 | -1.9 |
| H16 | -0.860 | -2.273 | -3.125 | 21.7 | 1.8 | 10.1 |
| H17 | 0.874 | -2.145 | -3.224 | 84.5 | 38.4 | -60.8 |
| H18 | -0.453 | -1.218 | 0.943 | 25.0 | -12.4 | 4.7 |
| H19 | 2.016 | -1.485 | 0.511 | -44.0 | 175.4 | 61.7 |
| H20 | 2.104 | 0.306 | 0.284 | 42.6 | 55.9 | -37.0 |
| H21 | 2.742 | -0.227 | 2.619 | 5.6 | 9.6 | 25.3 |
| H22 | 0.276 | 1.539 | -1.561 | 25.7 | -21.8 | -27.8 |
| H23 | -0.759 | 3.726 | -1.388 | 6.8 | 2.7 | 16.0 |
| H24 | -2.486 | 2.821 | 2.238 | -121.1 | 85.1 | 141.6 |
| H25 | -1.547 | 0.572 | 2.202 | -36.8 | -133.0 | 164.6 |

Bond to hydrogen, length, relaxed length, force on H away from its neighbour:
C1–H15 1.068 1.083 51.8
C1–H16 1.096 1.087 -21.9
C1–H17 1.056 1.088 109.7
C5–H18 1.089 1.089 -2.9
C6–H19 1.175 1.093 -187.8
C6–H20 1.068 1.092 79.4
C7–H21 1.098 1.104 14.0
C10–H22 1.067 1.081 41.4
C11–H23 1.088 1.082 -9.3
C13–H24 1.028 1.083 202.7
C14–H25 1.027 1.080 214.8

# C=C(C)[C@@H](N)CC#CC

Energy above the relaxed shape: 597.3 kJ/mol

| atom | x (Å) | y (Å) | z (Å) | Fx (kJ/mol/Å) | Fy (kJ/mol/Å) | Fz (kJ/mol/Å) |
| --- | --- | --- | --- | --- | --- | --- |
| C1 | -1.363 | 2.679 | 0.179 | -541.2 | 769.2 | -3.0 |
| C2 | -0.762 | 1.773 | 0.688 | 551.7 | -571.9 | 714.5 |
| C3 | -0.673 | 1.736 | 2.183 | 313.5 | -179.5 | 420.1 |
| C4 | 0.024 | 0.748 | 0.028 | -944.3 | -144.7 | -510.4 |
| N5 | 1.292 | 0.705 | 0.158 | 603.1 | -232.8 | 200.5 |
| C6 | -0.747 | -0.652 | 0.362 | 1932.0 | 20.4 | -396.6 |
| C7 | 0.116 | -1.671 | -0.638 | -287.5 | 198.0 | 208.5 |
| C8 | 0.550 | -2.481 | -1.409 | -26.5 | 41.0 | 27.2 |
| C9 | 1.085 | -3.452 | -2.302 | -20.9 | -18.9 | -123.9 |
| H10 | -1.863 | 3.405 | 0.846 | 11.4 | -29.7 | -73.7 |
| H11 | -1.404 | 2.816 | -0.792 | -36.4 | 72.2 | -448.7 |
| H12 | 0.489 | 1.560 | 2.660 | -244.4 | 61.9 | -188.1 |
| H13 | -0.977 | 2.541 | 2.899 | -33.5 | -17.0 | -144.2 |
| H14 | -1.047 | 0.793 | 2.669 | -31.1 | 66.2 | -77.8 |
| H15 | -0.355 | 0.960 | -1.134 | 71.9 | -64.0 | 171.3 |
| H16 | 1.748 | -0.099 | -0.265 | -15.3 | 35.2 | 6.8 |
| H17 | 1.721 | 1.533 | -0.057 | 145.3 | 199.5 | -51.5 |
| H18 | -1.540 | -0.597 | 0.103 | -1695.1 | 68.2 | -451.1 |
| H19 | -0.309 | -0.885 | 1.166 | 147.6 | -194.8 | 678.3 |
| H20 | 1.932 | -3.043 | -2.798 | 77.7 | 47.4 | -52.5 |
| H21 | 1.494 | -4.260 | -1.726 | -32.6 | -91.1 | -9.4 |
| H22 | 0.366 | -3.688 | -3.130 | 54.3 | -34.6 | 103.7 |

Bond to hydrogen, length, relaxed length, force on H away from its neighbour:
C1–H10 1.105 1.082 -69.1
C1–H11 0.981 1.082 455.5
C3–H12 1.268 1.089 -303.2
C3–H13 1.119 1.087 -95.4
C3–H14 1.125 1.090 -78.8
C4–H15 1.240 1.097 -193.4
N5–H16 1.017 1.013 -37.5
N5–H17 0.957 1.012 249.3
C6–H18 0.836 1.091 1752.1
C6–H19 0.945 1.091 693.7
C9–H20 1.063 1.089 104.6
C9–H21 1.073 1.089 51.1
C9–H22 1.122 1.089 -104.1